Bond strengths, computed (gas phase, 298.15 K, some bonds left out, ±0.4 kcal/mol):

CC(OO)C(C)(C)C

| bond | radicals formed | bond dissociation enthalpy (kcal/mol) |
| --- | --- | --- |
| C-O | C[CH]C(C)(C)C + [O]O | 70.7 |
| O-O | CC([O])C(C)(C)C + [OH] (hydroxyl radical) | 43.9 |
| C-C | C[C](C)C(C)OO + [CH3] (methyl radical) | 85.7 |
| C-H | [CH2]C(OO)C(C)(C)C + [H] (hydrogen atom) | 101.6 |
| O-H | CC(O[O])C(C)(C)C + [H] (hydrogen atom) | 84.2 |
| C-H | [CH2]C(C)(C)C(C)OO + [H] (hydrogen atom) | 102.1 |

CC(OO)C(N)=O

| bond | radicals formed | bond dissociation enthalpy (kcal/mol) |
| --- | --- | --- |
| C-O | C[CH]C(N)=O + [O]O | 66.2 |
| O-O | CC([O])C(N)=O + [OH] (hydroxyl radical) | 44.2 |
| C-N | CC([C]=O)OO + [NH2] (amino radical) | 100.1 |
| C-H | [CH2]C(OO)C(N)=O + [H] (hydrogen atom) | 103.1 |
| O-H | CC(O[O])C(N)=O + [H] (hydrogen atom) | 87.5 |
| N-H | CC(OO)C([NH])=O + [H] (hydrogen atom) | 113.3 |

CC(OO)C1CO1

| bond | radicals formed | bond dissociation enthalpy (kcal/mol) |
| --- | --- | --- |
| C-O | C[CH]C1CO1 + [O]O | 70.1 |
| O-O | CC([O])C1CO1 + [OH] (hydroxyl radical) | 47.0 |
| C-H | [CH2]C(OO)C1CO1 + [H] (hydrogen atom) | 103.6 |
| O-H | CC(O[O])C1CO1 + [H] (hydrogen atom) | 87.7 |
| C-H | CC(OO)[C]1CO1 + [H] (hydrogen atom) | 103.5 |
| C-H | CC(OO)C1[CH]O1 + [H] (hydrogen atom) | 105.1 |

CC(OO)N(C)C

| bond | radicals formed | bond dissociation enthalpy (kcal/mol) |
| --- | --- | --- |
| C-O | C[CH]N(C)C + [O]O | 69.5 |
| O-O | CC([O])N(C)C + [OH] (hydroxyl radical) | 46.1 |
| C-N | C[N]C(C)OO + [CH3] (methyl radical) | 79.6 |
| C-H | [CH2]C(OO)N(C)C + [H] (hydrogen atom) | 103.2 |
| O-H | CC(O[O])N(C)C + [H] (hydrogen atom) | 85.8 |
| C-H | [CH2]N(C)C(C)OO + [H] (hydrogen atom) | 93.5 |

CC(OO)OC(F)(F)F

| bond | radicals formed | bond dissociation enthalpy (kcal/mol) |
| --- | --- | --- |
| C-O | C[CH]OC(F)(F)F + [O]O | 74.8 |
| O-O | CC([O])OC(F)(F)F + [OH] (hydroxyl radical) | 44.4 |
| C-O | CC([O])OO + F[C](F)F | 102.3 |
| C-F | CC(OO)O[C](F)F + [F] (fluorine atom) | 127.6 |
| C-H | [CH2]C(OO)OC(F)(F)F + [H] (hydrogen atom) | 104.5 |
| O-H | CC(O[O])OC(F)(F)F + [H] (hydrogen atom) | 90.2 |

CC(OO)P(C)C

| bond | radicals formed | bond dissociation enthalpy (kcal/mol) |
| --- | --- | --- |
| C-O | C[CH]P(C)C + [O]O | 65.7 |
| O-O | CC([O])P(C)C + [OH] (hydroxyl radical) | 35.4 |
| C-P | C[P]C(C)OO + [CH3] (methyl radical) | 75.0 |
| C-H | [CH2]C(OO)P(C)C + [H] (hydrogen atom) | 100.9 |
| O-H | CC(O[O])P(C)C + [H] (hydrogen atom) | 85.3 |
| C-H | [CH2]P(C)C(C)OO + [H] (hydrogen atom) | 98.0 |

CC(OO)S(C)(=O)=O

| bond | radicals formed | bond dissociation enthalpy (kcal/mol) |
| --- | --- | --- |
| C-O | C[CH]S(C)(=O)=O + [O]O | 71.7 |
| O-O | CC([O])S(C)(=O)=O + [OH] (hydroxyl radical) | 48.1 |
| C-S | CC(OO)[S](=O)=O + [CH3] (methyl radical) | 70.3 |
| C-H | [CH2]C(OO)S(C)(=O)=O + [H] (hydrogen atom) | 102.1 |
| O-H | CC(O[O])S(C)(=O)=O + [H] (hydrogen atom) | 90.5 |
| C-H | [CH2]S(=O)(=O)C(C)OO + [H] (hydrogen atom) | 104.8 |